# Computed effects of one substituent (isolated molecules, 298.15 K, from a machine-learned potential, ±0.5 kcal/mol)

## Bond dissociation enthalpy

| substituent | molecule | product | bond dissociation enthalpy (kcal/mol) |
| --- | --- | --- | --- |
| vinyl | C=CCC(N)Cc1ccccc1 | C=CC[C](N)Cc1ccccc1 + [H] | 91.2 |
| carbamoyl | NC(=O)CC(N)Cc1ccccc1 | N[C](CC(N)=O)Cc1ccccc1 + [H] | 91.3 |
| H | CC(N)Cc1ccccc1 | C[C](N)Cc1ccccc1 + [H] | 91.3 |
| ethynyl | C#CCC(N)Cc1ccccc1 | C#CC[C](N)Cc1ccccc1 + [H] | 91.9 |
| methyl | CCC(N)Cc1ccccc1 | CC[C](N)Cc1ccccc1 + [H] | 91.2 |
| hydroxymethyl | NC(CCO)Cc1ccccc1 | N[C](CCO)Cc1ccccc1 + [H] | 91.2 |
| formyl | NC(CC=O)Cc1ccccc1 | N[C](CC=O)Cc1ccccc1 + [H] | 91.3 |
| acetyl | CC(=O)CC(N)Cc1ccccc1 | CC(=O)C[C](N)Cc1ccccc1 + [H] | 91.4 |
| benzyl | NC(CCc1ccccc1)Cc1ccccc1 | N[C](CCc1ccccc1)Cc1ccccc1 + [H] | 91.2 |
| acetamido | CC(=O)NCC(N)Cc1ccccc1 | CC(=O)NC[C](N)Cc1ccccc1 + [H] | 89.7 |
| bromo | NC(CBr)Cc1ccccc1 | N[C](CBr)Cc1ccccc1 + [H] | 84.3 |
| mercapto | NC(CS)Cc1ccccc1 | N[C](CS)Cc1ccccc1 + [H] | 90.1 |
| hydroxy | NC(CO)Cc1ccccc1 | N[C](CO)Cc1ccccc1 + [H] | 91.8 |
| aminomethyl | NCCC(N)Cc1ccccc1 | NCC[C](N)Cc1ccccc1 + [H] | 90.4 |
| nitro | NC(Cc1ccccc1)C[N+](=O)[O-] | N[C](Cc1ccccc1)C[N+](=O)[O-] + [H] | 89.5 |
| chloro | NC(CCl)Cc1ccccc1 | N[C](CCl)Cc1ccccc1 + [H] | 88.9 |
| dimethylamino | CN(C)CC(N)Cc1ccccc1 | CN(C)C[C](N)Cc1ccccc1 + [H] | 89.0 |
| cyclopropyl | NC(Cc1ccccc1)CC1CC1 | N[C](Cc1ccccc1)CC1CC1 + [H] | 91.5 |
| ethyl | CCCC(N)Cc1ccccc1 | CCC[C](N)Cc1ccccc1 + [H] | 91.5 |
| phenyl | NC(Cc1ccccc1)Cc1ccccc1 | N[C](Cc1ccccc1)Cc1ccccc1 + [H] | 91.5 |

| substituent | molecule | product | bond dissociation enthalpy (kcal/mol) |
| --- | --- | --- | --- |
| carboxy | O=C(O)CNC(=O)CCO | O=C(O)CNC(=O)[CH]CO + [H] | 96.2 |
| bromo | O=C(CCO)NCBr | O=C([CH]CO)NCBr + [H] | 96.0 |
| carbamoyl | NC(=O)CNC(=O)CCO | NC(=O)CNC(=O)[CH]CO + [H] | 97.3 |
| phenyl | O=C(CCO)NCc1ccccc1 | O=C([CH]CO)NCc1ccccc1 + [H] | 96.1 |
| ethynyl | C#CCNC(=O)CCO | C#CCNC(=O)[CH]CO + [H] | 96.2 |
| H | CNC(=O)CCO | CNC(=O)[CH]CO + [H] | 96.2 |
| mercapto | O=C(CCO)NCS | O=C([CH]CO)NCS + [H] | 96.0 |
| tert-butyl | CC(C)(C)CNC(=O)CCO | CC(C)(C)CNC(=O)[CH]CO + [H] | 96.1 |
| benzyl | O=C(CCO)NCCc1ccccc1 | O=C([CH]CO)NCCc1ccccc1 + [H] | 96.1 |
| acetamido | CC(=O)NCNC(=O)CCO | CC(=O)NCNC(=O)[CH]CO + [H] | 96.0 |
| methylthio | CSCNC(=O)CCO | CSCNC(=O)[CH]CO + [H] | 95.9 |
| methoxycarbonyl | COC(=O)CNC(=O)CCO | COC(=O)CNC(=O)[CH]CO + [H] | 96.9 |
| hydroxy | O=C(CCO)NCO | O=C([CH]CO)NCO + [H] | 96.8 |
| methyl | CCNC(=O)CCO | CCNC(=O)[CH]CO + [H] | 96.1 |
| aminomethyl | NCCNC(=O)CCO | NCCNC(=O)[CH]CO + [H] | 97.6 |
| hydroxymethyl | O=C(CCO)NCCO | O=C([CH]CO)NCCO + [H] | 96.0 |
| chloro | O=C(CCO)NCCl | O=C([CH]CO)NCCl + [H] | 96.1 |
| cyclopropyl | O=C(CCO)NCC1CC1 | O=C([CH]CO)NCC1CC1 + [H] | 96.1 |
| methoxy | COCNC(=O)CCO | COCNC(=O)[CH]CO + [H] | 96.3 |
| acetoxy | CC(=O)OCNC(=O)CCO | CC(=O)OCNC(=O)[CH]CO + [H] | 96.1 |

## Hydrolysis of the C(=O)-N bond with O

| substituent | molecule | product | reaction enthalpy (kcal/mol) |
| --- | --- | --- | --- |
| isopropyl | CC(C)CN(C)C(=O)CS(C)(=O)=O | CNCC(C)C + CS(=O)(=O)CC(=O)O | 10.3 |
| dimethylamino | CN(C)CN(C)C(=O)CS(C)(=O)=O | CNCN(C)C + CS(=O)(=O)CC(=O)O | 11.0 |
| benzyl | CN(CCc1ccccc1)C(=O)CS(C)(=O)=O | CNCCc1ccccc1 + CS(=O)(=O)CC(=O)O | 11.4 |
| tert-butyl | CN(CC(C)(C)C)C(=O)CS(C)(=O)=O | CNCC(C)(C)C + CS(=O)(=O)CC(=O)O | 10.7 |
| phenyl | CN(Cc1ccccc1)C(=O)CS(C)(=O)=O | CNCc1ccccc1 + CS(=O)(=O)CC(=O)O | 10.8 |
| methoxy | COCN(C)C(=O)CS(C)(=O)=O | CNCOC + CS(=O)(=O)CC(=O)O | 8.6 |
| cyano | CN(CC#N)C(=O)CS(C)(=O)=O | CNCC#N + CS(=O)(=O)CC(=O)O | 6.1 |
| methoxycarbonyl | COC(=O)CN(C)C(=O)CS(C)(=O)=O | CNCC(=O)OC + CS(=O)(=O)CC(=O)O | 9.3 |
| ethynyl | C#CCN(C)C(=O)CS(C)(=O)=O | C#CCNC + CS(=O)(=O)CC(=O)O | 8.4 |
| hydroxymethyl | CN(CCO)C(=O)CS(C)(=O)=O | CNCCO + CS(=O)(=O)CC(=O)O | 10.7 |
| cyclobutyl | CN(CC1CCC1)C(=O)CS(C)(=O)=O | CNCC1CCC1 + CS(=O)(=O)CC(=O)O | 10.8 |
| ethyl | CCCN(C)C(=O)CS(C)(=O)=O | CCCNC + CS(=O)(=O)CC(=O)O | 10.9 |
| trifluoromethyl | CN(CC(F)(F)F)C(=O)CS(C)(=O)=O | CNCC(F)(F)F + CS(=O)(=O)CC(=O)O | 7.9 |
| H | CN(C)C(=O)CS(C)(=O)=O | CNC + CS(=O)(=O)CC(=O)O | 9.8 |
| chloro | CN(CCl)C(=O)CS(C)(=O)=O | CNCCl + CS(=O)(=O)CC(=O)O | 5.3 |
| hydroxy | CN(CO)C(=O)CS(C)(=O)=O | CNCO + CS(=O)(=O)CC(=O)O | 11.7 |
| acetoxy | CC(=O)OCN(C)C(=O)CS(C)(=O)=O | CNCOC(C)=O + CS(=O)(=O)CC(=O)O | 6.4 |
| aminomethyl | CN(CCN)C(=O)CS(C)(=O)=O | CNCCN + CS(=O)(=O)CC(=O)O | 11.2 |
| formyl | CN(CC=O)C(=O)CS(C)(=O)=O | CNCC=O + CS(=O)(=O)CC(=O)O | 9.2 |
| nitro | CN(C[N+](=O)[O-])C(=O)CS(C)(=O)=O | CNC[N+](=O)[O-] + CS(=O)(=O)CC(=O)O | 4.5 |